Conformers, computed (gas phase, atoms numbered as in the SMILES, hydrogens last, ±0.4 kJ/mol):

CCN(C#N)c1nc(/C=N\OCCO)nn1CO

conformer	shape	ΔE (kJ/mol)
1	C1-C2-N3-C4 -73°; C2-N3-C6-N7 0°; N7-C8-C9-N10 30°; C9-N10-O11-C12 -148°; N10-O11-C12-C13 82°; hydrogen bond O14-H···N7 2.00 Å; hydrogen bond O18-H···N5 2.20 Å	0.00
2	C1-C2-N3-C4 -75°; C2-N3-C6-N7 -3°; N7-C8-C9-N10 -28°; C9-N10-O11-C12 147°; N10-O11-C12-C13 -82°; hydrogen bond O14-H···N7 2.00 Å	7.24
3	C1-C2-N3-C4 101°; C2-N3-C6-N7 -7°; N7-C8-C9-N10 -170°; C9-N10-O11-C12 -148°; N10-O11-C12-C13 85°; hydrogen bond O14-H···N15 2.14 Å; hydrogen bond O18-H···N5 2.24 Å	12.13
4	C1-C2-N3-C4 45°; C2-N3-C6-N7 -5°; N7-C8-C9-N10 166°; C9-N10-O11-C12 149°; N10-O11-C12-C13 -86°; hydrogen bond O14-H···N15 2.19 Å; hydrogen bond O18-H···N5 2.20 Å	13.15
5	C1-C2-N3-C4 118°; C2-N3-C6-N7 -7°; N7-C8-C9-N10 174°; C9-N10-O11-C12 164°; N10-O11-C12-C13 -174°; hydrogen bond O18-H···N5 2.21 Å	13.40

Cc1ccc([C@H](C=O)/C=C/C2CC2)cc1

conformer	shape	ΔE (kJ/mol)
1	C4-C5-C6-C7 130°; C5-C6-C7-O8 111°; C5-C6-C9-C10 -121°; C9-C10-C11-C12 146°	0.00
2	C4-C5-C6-C7 -122°; C5-C6-C7-O8 -113°; C5-C6-C9-C10 -113°; C9-C10-C11-C12 146°	0.56
3	C4-C5-C6-C7 -126°; C5-C6-C7-O8 -116°; C5-C6-C9-C10 -114°; C9-C10-C11-C12 -145°	0.57
4	C4-C5-C6-C7 58°; C5-C6-C7-O8 -114°; C5-C6-C9-C10 -113°; C9-C10-C11-C12 -92°	4.59
5	C4-C5-C6-C7 52°; C5-C6-C7-O8 -128°; C5-C6-C9-C10 -13°; C9-C10-C11-C12 -22°	5.79

OCCC(=S)OCO

conformer	shape	ΔE (kJ/mol)
1	H9-O1-C2-C3 -51°; O1-C2-C3-C4 77°; C2-C3-C4-S5 -67°; C3-C4-O6-C7 -179°; C4-O6-C7-O8 72°	0.00
2	H9-O1-C2-C3 -55°; O1-C2-C3-C4 75°; C2-C3-C4-S5 108°; C3-C4-O6-C7 179°; C4-O6-C7-O8 -72°	1.55
3	H9-O1-C2-C3 169°; O1-C2-C3-C4 -64°; C2-C3-C4-S5 -59°; C3-C4-O6-C7 -177°; C4-O6-C7-O8 -73°	4.11
4	H9-O1-C2-C3 -60°; O1-C2-C3-C4 -57°; C2-C3-C4-S5 -77°; C3-C4-O6-C7 -174°; C4-O6-C7-O8 -73°	4.99
5	H9-O1-C2-C3 -69°; O1-C2-C3-C4 -180°; C2-C3-C4-S5 103°; C3-C4-O6-C7 175°; C4-O6-C7-O8 72°	7.10

CSc1cccc(OCCN)c1

conformer	shape	ΔE (kJ/mol)
1	C1-S2-C3-C4 -118°; C6-C7-O8-C9 -179°; C7-O8-C9-C10 -179°; O8-C9-C10-N11 66°; C9-C10-N11-H23 -63°	0.00
2	C1-S2-C3-C4 -56°; C6-C7-O8-C9 -180°; C7-O8-C9-C10 -179°; O8-C9-C10-N11 66°; C9-C10-N11-H23 -63°	0.08
3	C1-S2-C3-C4 -85°; C6-C7-O8-C9 -177°; C7-O8-C9-C10 -180°; O8-C9-C10-N11 65°; C9-C10-N11-H23 -62°	0.44
4	C1-S2-C3-C4 180°; C6-C7-O8-C9 -1°; C7-O8-C9-C10 -179°; O8-C9-C10-N11 178°; C9-C10-N11-H23 -74°	0.50
5	C1-S2-C3-C4 56°; C6-C7-O8-C9 178°; C7-O8-C9-C10 -178°; O8-C9-C10-N11 61°; C9-C10-N11-H23 62°	0.69

C=CC[C@H]1C=C1Br

conformer	shape	ΔE (kJ/mol)
1	C1-C2-C3-C4 -116°; C2-C3-C4-C5 -150°	0.00
2	C1-C2-C3-C4 9°; C2-C3-C4-C5 -148°	0.53
3	C1-C2-C3-C4 117°; C2-C3-C4-C5 86°	0.54
4	C1-C2-C3-C4 -119°; C2-C3-C4-C5 85°	0.77
5	C1-C2-C3-C4 -114°; C2-C3-C4-C5 -22°	1.74

CC(=O)OCC(=O)CC1CC1

conformer	shape	ΔE (kJ/mol)
1	C1-C2-O4-C5 174°; C2-O4-C5-C6 -70°; O4-C5-C6-O7 -12°; C5-C6-C8-C9 164°; C6-C8-C9-C10 -156°	0.00
2	C1-C2-O4-C5 172°; C2-O4-C5-C6 -72°; O4-C5-C6-O7 -5°; C5-C6-C8-C9 -79°; C6-C8-C9-C10 162°	0.23
3	C1-C2-O4-C5 173°; C2-O4-C5-C6 -70°; O4-C5-C6-O7 -10°; C5-C6-C8-C9 178°; C6-C8-C9-C10 156°	0.57
4	C1-C2-O4-C5 -172°; C2-O4-C5-C6 71°; O4-C5-C6-O7 6°; C5-C6-C8-C9 -54°; C6-C8-C9-C10 89°	0.66
5	C1-C2-O4-C5 174°; C2-O4-C5-C6 -70°; O4-C5-C6-O7 -10°; C5-C6-C8-C9 48°; C6-C8-C9-C10 148°	1.48